Computed isomers of C8H15NO2 (isolated molecules, 298.15 K, machine-learned potential, ±2 kJ/mol):

isomer: relative enthalpy (kJ/mol)
N[C@@](O)(CC1CCC1)[C@@H]1CO1: 246.0
CCN1CCO[C@@H](C(C)=O)C1: 140.1
C/N=C(\CC(C)(C)C)C(=O)O: 44.5
NC(=O)[C@@H]1CCCCCOC1: 65.9
C=C(C)C[C@@H](CN)C(=O)OC: 105.3
CC(C)CNC(=O)C[C@@H]1CO1: 132.0
CC(=O)CC[C@@H](C)NC(C)=O: 0.0
CC(=O)CCCCNC(C)=O: 14.6